**Bond strengths (computed, gas phase, 298.15 K, some bonds left out, ±2 kJ/mol)**

COC1CCCC(O)N1:

bond  radicals formed                          bond dissociation enthalpy (kJ/mol)
C-O   methyl radical ([CH3]) + [O]C1CCCC(O)N1  349.7
C-O   methoxy radical (C[O]) + OC1CCC[CH]N1    357.3
C-O   COC1CCC[CH]N1 + hydroxyl radical ([OH])  404.8
C-H   [CH2]OC1CCCC(O)N1 + hydrogen atom ([H])  400.4
C-H   CO[C]1CCCC(O)N1 + hydrogen atom ([H])    397.1
C-H   COC1[CH]CCC(O)N1 + hydrogen atom ([H])   420.0
C-H   COC1C[CH]CC(O)N1 + hydrogen atom ([H])   416.1
C-H   COC1CC[CH]C(O)N1 + hydrogen atom ([H])   420.9
C-H   COC1CCC[C](O)N1 + hydrogen atom ([H])    401.0
O-H   COC1CCCC([O])N1 + hydrogen atom ([H])    450.1
N-H   COC1CCCC(O)[N]1 + hydrogen atom ([H])    407.0

COC1CCCC(OC(C)=O)N1:

bond  radicals formed                                bond dissociation enthalpy (kJ/mol)
C-O   methyl radical ([CH3]) + CC(=O)OC1CCCC([O])N1  340.3
C-O   methoxy radical (C[O]) + CC(=O)OC1CCC[CH]N1    343.0
C-O   COC1CCC[CH]N1 + CC([O])=O                      370.4
C-O   COC1CCCC([O])N1 + acetyl radical (C[C]=O)      415.8
C-C   COC1CCCC(O[C]=O)N1 + methyl radical ([CH3])    386.2
C-H   [CH2]OC1CCCC(OC(C)=O)N1 + hydrogen atom ([H])  398.8
C-H   CO[C]1CCCC(OC(C)=O)N1 + hydrogen atom ([H])    382.6
C-H   COC1[CH]CCC(OC(C)=O)N1 + hydrogen atom ([H])   424.8
C-H   COC1C[CH]CC(OC(C)=O)N1 + hydrogen atom ([H])   415.8
C-H   COC1CC[CH]C(OC(C)=O)N1 + hydrogen atom ([H])   423.5
C-H   COC1CCC[C](OC(C)=O)N1 + hydrogen atom ([H])    399.8
C-H   [CH2]C(=O)OC1CCCC(OC)N1 + hydrogen atom ([H])  411.8
N-H   COC1CCCC(OC(C)=O)[N]1 + hydrogen atom ([H])    403.4

COC1CCCC(S(C)(=O)=O)N1:

bond  radicals formed                                   bond dissociation enthalpy (kJ/mol)
C-O   methyl radical ([CH3]) + CS(=O)(=O)C1CCCC([O])N1  357.2
C-O   methoxy radical (C[O]) + CS(=O)(=O)C1CCC[CH]N1    358.9
C-S   COC1CCC[CH]N1 + C[S](=O)=O                        291.1
C-S   COC1CCCC([S](=O)=O)N1 + methyl radical ([CH3])    288.6
C-H   [CH2]OC1CCCC(S(C)(=O)=O)N1 + hydrogen atom ([H])  404.5
C-H   CO[C]1CCCC(S(C)(=O)=O)N1 + hydrogen atom ([H])    398.4
C-H   COC1[CH]CCC(S(C)(=O)=O)N1 + hydrogen atom ([H])   427.5
C-H   COC1C[CH]CC(S(C)(=O)=O)N1 + hydrogen atom ([H])   418.5
C-H   COC1CC[CH]C(S(C)(=O)=O)N1 + hydrogen atom ([H])   416.6
C-H   COC1CCC[C](S(C)(=O)=O)N1 + hydrogen atom ([H])    371.7
C-H   [CH2]S(=O)(=O)C1CCCC(OC)N1 + hydrogen atom ([H])  436.4
N-H   COC1CCCC(S(C)(=O)=O)[N]1 + hydrogen atom ([H])    413.2

COC1CCCC(SC)N1:

bond  radicals formed                           bond dissociation enthalpy (kJ/mol)
C-O   methyl radical ([CH3]) + CSC1CCCC([O])N1  351.2
C-O   methoxy radical (C[O]) + CSC1CCC[CH]N1    355.5
C-S   COC1CCC[CH]N1 + C[S]                      292.3
C-S   COC1CCCC([S])N1 + methyl radical ([CH3])  311.2
C-H   [CH2]OC1CCCC(SC)N1 + hydrogen atom ([H])  401.8
C-H   CO[C]1CCCC(SC)N1 + hydrogen atom ([H])    396.9
C-H   COC1[CH]CCC(SC)N1 + hydrogen atom ([H])   425.0
C-H   COC1C[CH]CC(SC)N1 + hydrogen atom ([H])   417.1
C-H   COC1CC[CH]C(SC)N1 + hydrogen atom ([H])   418.0
C-H   COC1CCC[C](SC)N1 + hydrogen atom ([H])    373.9
C-H   [CH2]SC1CCCC(OC)N1 + hydrogen atom ([H])  393.6
N-H   COC1CCCC(SC)[N]1 + hydrogen atom ([H])    407.5

COC1CCCC([N+](=O)[O-])N1:

bond  radicals formed                                     bond dissociation enthalpy (kJ/mol)
C-O   methyl radical ([CH3]) + [O]C1CCCC([N+](=O)[O-])N1  360.6
C-O   methoxy radical (C[O]) + O=[N+]([O-])C1CCC[CH]N1    358.9
C-H   [CH2]OC1CCCC([N+](=O)[O-])N1 + hydrogen atom ([H])  406.2
C-H   CO[C]1CCCC([N+](=O)[O-])N1 + hydrogen atom ([H])    407.4
C-H   COC1[CH]CCC([N+](=O)[O-])N1 + hydrogen atom ([H])   426.1
C-H   COC1C[CH]CC([N+](=O)[O-])N1 + hydrogen atom ([H])   419.7
C-H   COC1CC[CH]C([N+](=O)[O-])N1 + hydrogen atom ([H])   424.6
N-H   COC1CCCC([N+](=O)[O-])[N]1 + hydrogen atom ([H])    421.8
C-N   COC1CCC[CH]N1 + O=[N+][O-]                          256.9

COC1CCCCN1:

bond  radicals formed                       bond dissociation enthalpy (kJ/mol)
C-O   methyl radical ([CH3]) + [O]C1CCCCN1  346.1
C-O   methoxy radical (C[O]) + [CH]1CCCCN1  348.8
C-H   [CH2]OC1CCCCN1 + hydrogen atom ([H])  397.6
C-H   CO[C]1CCCCN1 + hydrogen atom ([H])    393.0
C-H   COC1[CH]CCCN1 + hydrogen atom ([H])   421.3
C-H   COC1C[CH]CCN1 + hydrogen atom ([H])   412.5
C-H   COC1CC[CH]CN1 + hydrogen atom ([H])   416.6
C-H   COC1CCC[CH]N1 + hydrogen atom ([H])   390.1
N-H   COC1CCCC[N]1 + hydrogen atom ([H])    395.8